Acidities, calculated (gas phase, 298.15 K, ±0.03 eV):

**C=Cc1c(C(=O)C=O)nnc(CS(C)(=O)=O)c1CCO**

ion formed                                  atom  deprotonation enthalpy (eV)
C=Cc1c(C(=O)C=O)nnc([CH-]S(C)(=O)=O)c1CCO   C     14.348
C=Cc1c(C(=O)C=O)nnc(CS(C)(=O)=O)c1CC[O-]    O     15.168
C=Cc1c(C(=O)C=O)nnc(CS([CH2-])(=O)=O)c1CCO  C     15.190

**C=Cc1c(C(=O)O)cccc1N(C)CNC1(S)CCNC1**

ion formed                              atom  deprotonation enthalpy (eV)
C=Cc1c(C(=O)[O-])cccc1N(C)CNC1(S)CCNC1  O     14.555
C=Cc1c(C(=O)O)cccc1N(C)CNC1([S-])CCNC1  S     14.693
C=Cc1c(C(=O)O)cccc1N(C)CNC1(S)CC[N-]C1  N     16.508